# Conformers (calculated, gas phase, atoms numbered as in the SMILES, hydrogens last, ±0.4 kJ/mol)

## N#CCCC(=S)CCl

conformer: shape, energy above the lowest (kJ/mol)
1: C2-C3-C4-C5 60°; C3-C4-C5-S6 72°; C4-C5-C7-Cl8 -63°, 0.00
2: C2-C3-C4-C5 55°; C3-C4-C5-S6 -130°; C4-C5-C7-Cl8 48°, 1.68
3: C2-C3-C4-C5 -179°; C3-C4-C5-S6 67°; C4-C5-C7-Cl8 57°, 1.88
4: C2-C3-C4-C5 -68°; C3-C4-C5-S6 -11°; C4-C5-C7-Cl8 -61°, 1.94
5: C2-C3-C4-C5 177°; C3-C4-C5-S6 81°; C4-C5-C7-Cl8 -64°, 6.52

## CS(=O)(=O)c1nc(Br)c2cncnc2n1

1: C1-S2-C5-N6 -180°, 0.00
2: C1-S2-C5-N6 0°, 7.85

## OB(O)/C=C\C[SiH3]

1: H8-O1-B2-O3 0°; O1-B2-O3-H9 180°; O1-B2-C4-C5 -1°; C4-C5-C6-Si7 -92°, 0.00
2: H8-O1-B2-O3 -1°; O1-B2-O3-H9 171°; O1-B2-C4-C5 144°; C4-C5-C6-Si7 98°, 4.93
3: H8-O1-B2-O3 177°; O1-B2-O3-H9 173°; O1-B2-C4-C5 136°; C4-C5-C6-Si7 99°, 11.79

## CCC[C@@H](C)[C@@](CO)(n1c([N+](=O)[O-])nnc1C(F)(F)F)C(F)(F)F

1: C1-C2-C3-C4 168°; C2-C3-C4-C5 62°; C3-C4-C6-C7 -63°; C4-C6-C7-O8 80°; C6-C7-O8-H38 165°, 0.00
2: C1-C2-C3-C4 58°; C2-C3-C4-C5 61°; C3-C4-C6-C7 70°; C4-C6-C7-O8 178°; C6-C7-O8-H38 -97°, 14.84
3: C1-C2-C3-C4 -101°; C2-C3-C4-C5 62°; C3-C4-C6-C7 -54°; C4-C6-C7-O8 -44°; C6-C7-O8-H38 -77°, 15.41
4: C1-C2-C3-C4 -175°; C2-C3-C4-C5 -36°; C3-C4-C6-C7 -61°; C4-C6-C7-O8 91°; C6-C7-O8-H38 -77°, 18.73
5: C1-C2-C3-C4 173°; C2-C3-C4-C5 -67°; C3-C4-C6-C7 -98°; C4-C6-C7-O8 49°; C6-C7-O8-H38 93°; hydrogen bond O8-H···O12 1.92 Å, 19.34